## Calculated isomers (gas phase, 298.15 K)

### C5H8BFO4 (±0.02 eV)

isomer: enthalpy above the lowest of these (eV)
O=C(/C=C\B(O)O)OCCF: 0.000
O=C(/C=C/CF)OCB(O)O: 0.198
O=C(/C=C\[C@@H](O)B(O)O)CF: 0.602

### C7H7BrO (±0.018 eV)

O[C@@H](Br)c1ccccc1: 0.000
OCc1ccc(Br)cc1: 0.190
C/C(=C\Br)c1ccco1: 1.011
C=C(C)c1ccc(Br)o1: 1.125
Brc1cocc1C1CC1: 1.710
C#CCC(=O)/C=C/CBr: 2.411

### C12H25N4OP (±0.012 eV)

CN[C@@H]1[C@H](OC)[C@@H](P(C)C)[C@](C#N)(CN)C[C@@H]1N: 0.000
CN[C@@H]1[C@H](OC)[C@@H](P(C)C)[C@](C#N)(CN)C[C@H]1N: 0.034
CN[C@@H]1[C@@H](OC)[C@H](P(C)C)[C@](C#N)(CN)C[C@@H]1N: 0.071
CN[C@@H]1[C@@H](OC)[C@@H](P(C)C)[C@@](C#N)(CN)C[C@H]1N: 0.139

### C15H25F4NO2 (±0.014 eV)

CNC1(OC[C@@]2(OC(F)(F)F)CCCC[C@H]2F)CCCCC1: 0.000
CNC1(OC[C@@]2(OC(F)(F)F)CCCC[C@@H]2F)CCCCC1: 0.297

### C14H16N4OS (±0.04 eV)

CC(C)(COCc1cccc2c[nH]nc12)c1ncsn1: 0.000
CSCCC(=O)[C@@H]1CCCc2ncc3nncnc3c21: 0.214
O=C(C[C@@H]1CCN1CCc1ccccc1)c1nnsn1: 1.338
CN(C)c1c(C=O)cccc1Sc1cc(CN)cnn1: 1.346
O/N=C/[C@@H]1CCN(/C=N/c2[nH]cc3ccccc23)CS1: 1.403

### C8H9N (±0.018 eV)

c1cnc2c(c1)CCC2: 0.000
c1ccc2c(c1)CCN2: 0.094

### C13H15NO2 (±0.011 eV)

Nc1ccc(/C(=C\CC(=O)O)C2CC2)cc1: 0.000
Nc1ccc(/C(=C/CC(=O)O)C2CC2)cc1: 0.041

### C12H10ClNO (±0.011 eV)

N#Cc1ccc(/C=C/C(=O)CCCl)cc1: 0.000
N#Cc1ccc(/C=C\C(=O)CCCl)cc1: 0.185